Effects of one substituent, calculated (gas phase, 298.15 K, ±0.02 eV)

**Bond dissociation enthalpy**

substituent,molecule,product,bond dissociation enthalpy (eV)
2-furyl,O=P(O)(O)OCC(O)c1ccco1,O=P(O)(O)OC[C](O)c1ccco1 + [H],3.516
4-chlorophenyl,O=P(O)(O)OCC(O)c1ccc(Cl)cc1,O=P(O)(O)OC[C](O)c1ccc(Cl)cc1 + [H],3.530
4-(trifluoromethyl)phenyl,O=P(O)(O)OCC(O)c1ccc(C(F)(F)F)cc1,O=P(O)(O)OC[C](O)c1ccc(C(F)(F)F)cc1 + [H],3.542
formyl,O=CC(O)COP(=O)(O)O,O=C[C](O)COP(=O)(O)O + [H],3.565
phenyl,O=P(O)(O)OCC(O)c1ccccc1,O=P(O)(O)OC[C](O)c1ccccc1 + [H],3.570
4-pyridyl,O=P(O)(O)OCC(O)c1ccncc1,O=P(O)(O)OC[C](O)c1ccncc1 + [H],3.581
4-fluorophenyl,O=P(O)(O)OCC(O)c1ccc(F)cc1,O=P(O)(O)OC[C](O)c1ccc(F)cc1 + [H],3.586
ethynyl,C#CC(O)COP(=O)(O)O,C#C[C](O)COP(=O)(O)O + [H],3.626
acetyl,CC(=O)C(O)COP(=O)(O)O,CC(=O)[C](O)COP(=O)(O)O + [H],3.640
cyano,N#CC(O)COP(=O)(O)O,N#C[C](O)COP(=O)(O)O + [H],3.706
methoxycarbonyl,COC(=O)C(O)COP(=O)(O)O,COC(=O)[C](O)COP(=O)(O)O + [H],3.741
4-cyanophenyl,N#Cc1ccc(C(O)COP(=O)(O)O)cc1,N#Cc1ccc([C](O)COP(=O)(O)O)cc1 + [H],3.747
4-methylphenyl,Cc1ccc(C(O)COP(=O)(O)O)cc1,Cc1ccc([C](O)COP(=O)(O)O)cc1 + [H],3.748
silyl,O=P(O)(O)OCC(O)[SiH3],O=P(O)(O)OC[C](O)[SiH3] + [H],3.767
carboxy,O=C(O)C(O)COP(=O)(O)O,O=C(O)[C](O)COP(=O)(O)O + [H],3.767
propynyl,CC#CC(O)COP(=O)(O)O,CC#C[C](O)COP(=O)(O)O + [H],3.785
trimethylsilyl,C[Si](C)(C)C(O)COP(=O)(O)O,C[Si](C)(C)[C](O)COP(=O)(O)O + [H],3.836
carbamoyl,NC(=O)C(O)COP(=O)(O)O,NC(=O)[C](O)COP(=O)(O)O + [H],3.845
dimethylphosphino,CP(C)C(O)COP(=O)(O)O,CP(C)[C](O)COP(=O)(O)O + [H],3.937
methylthio,CSC(O)COP(=O)(O)O,CS[C](O)COP(=O)(O)O + [H],3.963
trifluoromethyl,O=P(O)(O)OCC(O)C(F)(F)F,O=P(O)(O)OC[C](O)C(F)(F)F + [H],4.019
tert-butyl,CC(C)(C)C(O)COP(=O)(O)O,CC(C)(C)[C](O)COP(=O)(O)O + [H],4.021
dimethylamino,CN(C)C(O)COP(=O)(O)O,CN(C)[C](O)COP(=O)(O)O + [H],4.025
2-oxopropyl,CC(=O)CC(O)COP(=O)(O)O,CC(=O)C[C](O)COP(=O)(O)O + [H],4.059
benzyl,O=P(O)(O)OCC(O)Cc1ccccc1,O=P(O)(O)OC[C](O)Cc1ccccc1 + [H],4.065
isopropyl,CC(C)C(O)COP(=O)(O)O,CC(C)[C](O)COP(=O)(O)O + [H],4.067
nitro,O=[N+]([O-])C(O)COP(=O)(O)O,O=[N+]([O-])[C](O)COP(=O)(O)O + [H],4.068
cyclobutyl,O=P(O)(O)OCC(O)C1CCC1,O=P(O)(O)OC[C](O)C1CCC1 + [H],4.071
2-hydroxyethyl,O=P(O)(O)OCC(O)CCO,O=P(O)(O)OC[C](O)CCO + [H],4.088
amino,NC(O)COP(=O)(O)O,N[C](O)COP(=O)(O)O + [H],4.090
ethyl,CCC(O)COP(=O)(O)O,CC[C](O)COP(=O)(O)O + [H],4.121
bromo,O=P(O)(O)OCC(O)Br,O=P(O)(O)OC[C](O)Br + [H],4.133
carboxymethyl,O=C(O)CC(O)COP(=O)(O)O,O=C(O)C[C](O)COP(=O)(O)O + [H],4.140
hydroxy,O=P(O)(O)OCC(O)O,O=P(O)(O)OC[C](O)O + [H],4.152
methoxymethyl,COCC(O)COP(=O)(O)O,COC[C](O)COP(=O)(O)O + [H],4.154
chloro,O=P(O)(O)OCC(O)Cl,O=P(O)(O)OC[C](O)Cl + [H],4.155
methoxy,COC(O)COP(=O)(O)O,CO[C](O)COP(=O)(O)O + [H],4.161
phenoxy,O=P(O)(O)OCC(O)Oc1ccccc1,O=P(O)(O)OC[C](O)Oc1ccccc1 + [H],4.196
fluoro,O=P(O)(O)OCC(O)F,O=P(O)(O)OC[C](O)F + [H],4.207
trifluoromethoxy,O=P(O)(O)OCC(O)OC(F)(F)F,O=P(O)(O)OC[C](O)OC(F)(F)F + [H],4.214

substituent,molecule,product,bond dissociation enthalpy (eV)
isopropyl,CC(=O)C(O)C(=O)OCC(C)C,CC(=O)C([O])C(=O)OCC(C)C + [H],4.691
acetamido,CC(=O)NCOC(=O)C(O)C(C)=O,CC(=O)NCOC(=O)C([O])C(C)=O + [H],4.693
ethyl,CCCOC(=O)C(O)C(C)=O,CCCOC(=O)C([O])C(C)=O + [H],4.693
amino,CC(=O)C(O)C(=O)OCN,CC(=O)C([O])C(=O)OCN + [H],4.693
methoxy,COCOC(=O)C(O)C(C)=O,COCOC(=O)C([O])C(C)=O + [H],4.694
tert-butyl,CC(=O)C(O)C(=O)OCC(C)(C)C,CC(=O)C([O])C(=O)OCC(C)(C)C + [H],4.695
H,COC(=O)C(O)C(C)=O,COC(=O)C([O])C(C)=O + [H],4.696
methyl,CCOC(=O)C(O)C(C)=O,CCOC(=O)C([O])C(C)=O + [H],4.697
methylsulfonyl,CC(=O)C(O)C(=O)OCS(C)(=O)=O,CC(=O)C([O])C(=O)OCS(C)(=O)=O + [H],4.698
methoxycarbonyl,COC(=O)COC(=O)C(O)C(C)=O,COC(=O)COC(=O)C([O])C(C)=O + [H],4.699
dimethylamino,CC(=O)C(O)C(=O)OCN(C)C,CC(=O)C([O])C(=O)OCN(C)C + [H],4.700
hydroxy,CC(=O)C(O)C(=O)OCO,CC(=O)C([O])C(=O)OCO + [H],4.700
vinyl,C=CCOC(=O)C(O)C(C)=O,C=CCOC(=O)C([O])C(C)=O + [H],4.705
ethynyl,C#CCOC(=O)C(O)C(C)=O,C#CCOC(=O)C([O])C(C)=O + [H],4.706
trifluoromethyl,CC(=O)C(O)C(=O)OCC(F)(F)F,CC(=O)C([O])C(=O)OCC(F)(F)F + [H],4.708
acetoxy,CC(=O)OCOC(=O)C(O)C(C)=O,CC(=O)OCOC(=O)C([O])C(C)=O + [H],4.711
phenyl,CC(=O)C(O)C(=O)OCc1ccccc1,CC(=O)C([O])C(=O)OCc1ccccc1 + [H],4.716
aminomethyl,CC(=O)C(O)C(=O)OCCN,CC(=O)C([O])C(=O)OCCN + [H],4.717
fluoro,CC(=O)C(O)C(=O)OCF,CC(=O)C([O])C(=O)OCF + [H],4.717
acetyl,CC(=O)COC(=O)C(O)C(C)=O,CC(=O)COC(=O)C([O])C(C)=O + [H],4.720
cyclopropyl,CC(=O)C(O)C(=O)OCC1CC1,CC(=O)C([O])C(=O)OCC1CC1 + [H],4.724
chloro,CC(=O)C(O)C(=O)OCCl,CC(=O)C([O])C(=O)OCCl + [H],4.725
mercapto,CC(=O)C(O)C(=O)OCS,CC(=O)C([O])C(=O)OCS + [H],4.726
bromo,CC(=O)C(O)C(=O)OCBr,CC(=O)C([O])C(=O)OCBr + [H],4.728
carboxy,CC(=O)C(O)C(=O)OCC(=O)O,CC(=O)C([O])C(=O)OCC(=O)O + [H],4.729
nitro,CC(=O)C(O)C(=O)OC[N+](=O)[O-],CC(=O)C([O])C(=O)OC[N+](=O)[O-] + [H],4.730
carbamoyl,CC(=O)C(O)C(=O)OCC(N)=O,CC(=O)C([O])C(=O)OCC(N)=O + [H],4.732
cyano,CC(=O)C(O)C(=O)OCC#N,CC(=O)C([O])C(=O)OCC#N + [H],4.736
hydroxymethyl,CC(=O)C(O)C(=O)OCCO,CC(=O)C([O])C(=O)OCCO + [H],4.746
methylthio,CSCOC(=O)C(O)C(C)=O,CSCOC(=O)C([O])C(C)=O + [H],4.750
benzyl,CC(=O)C(O)C(=O)OCCc1ccccc1,CC(=O)C([O])C(=O)OCCc1ccccc1 + [H],4.768
formyl,CC(=O)C(O)C(=O)OCC=O,CC(=O)C([O])C(=O)OCC=O + [H],4.791

**Deprotonation enthalpy**

substituent,molecule,product,deprotonation enthalpy (eV)
methylsulfonyl,CS(=O)(=O)COC(=O)C(O)C(N)=O,CS(=O)(=O)COC(=O)C([O-])C(N)=O,14.871
carbamoyl,NC(=O)COC(=O)C(O)C(N)=O,NC(=O)COC(=O)C([O-])C(N)=O,14.958
nitro,NC(=O)C(O)C(=O)OC[N+](=O)[O-],NC(=O)C([O-])C(=O)OC[N+](=O)[O-],15.026
carboxy,NC(=O)C(O)C(=O)OCC(=O)O,NC(=O)C([O-])C(=O)OCC(=O)O,15.053
cyano,N#CCOC(=O)C(O)C(N)=O,N#CCOC(=O)C([O-])C(N)=O,15.057
acetyl,CC(=O)COC(=O)C(O)C(N)=O,CC(=O)COC(=O)C([O-])C(N)=O,15.103
trifluoromethyl,NC(=O)C(O)C(=O)OCC(F)(F)F,NC(=O)C([O-])C(=O)OCC(F)(F)F,15.113
formyl,NC(=O)C(O)C(=O)OCC=O,NC(=O)C([O-])C(=O)OCC=O,15.115
bromo,NC(=O)C(O)C(=O)OCBr,NC(=O)C([O-])C(=O)OCBr,15.137
benzyl,NC(=O)C(O)C(=O)OCCc1ccccc1,NC(=O)C([O-])C(=O)OCCc1ccccc1,15.155
chloro,NC(=O)C(O)C(=O)OCCl,NC(=O)C([O-])C(=O)OCCl,15.162
acetamido,CC(=O)NCOC(=O)C(O)C(N)=O,CC(=O)NCOC(=O)C([O-])C(N)=O,15.179
hydroxymethyl,NC(=O)C(O)C(=O)OCCO,NC(=O)C([O-])C(=O)OCCO,15.180
acetoxy,CC(=O)OCOC(=O)C(O)C(N)=O,CC(=O)OCOC(=O)C([O-])C(N)=O,15.183
fluoro,NC(=O)C(O)C(=O)OCF,NC(=O)C([O-])C(=O)OCF,15.191
hydroxy,NC(=O)C(O)C(=O)OCO,NC(=O)C([O-])C(=O)OCO,15.209
mercapto,NC(=O)C(O)C(=O)OCS,NC(=O)C([O-])C(=O)OCS,15.222
methoxy,COCOC(=O)C(O)C(N)=O,COCOC(=O)C([O-])C(N)=O,15.262
ethynyl,C#CCOC(=O)C(O)C(N)=O,C#CCOC(=O)C([O-])C(N)=O,15.266
methylthio,CSCOC(=O)C(O)C(N)=O,CSCOC(=O)C([O-])C(N)=O,15.267
aminomethyl,NCCOC(=O)C(O)C(N)=O,NCCOC(=O)C([O-])C(N)=O,15.276
amino,NCOC(=O)C(O)C(N)=O,NCOC(=O)C([O-])C(N)=O,15.276
phenyl,NC(=O)C(O)C(=O)OCc1ccccc1,NC(=O)C([O-])C(=O)OCc1ccccc1,15.292
methoxycarbonyl,COC(=O)COC(=O)C(O)C(N)=O,COC(=O)COC(=O)C([O-])C(N)=O,15.297
vinyl,C=CCOC(=O)C(O)C(N)=O,C=CCOC(=O)C([O-])C(N)=O,15.329
dimethylamino,CN(C)COC(=O)C(O)C(N)=O,CN(C)COC(=O)C([O-])C(N)=O,15.348
tert-butyl,CC(C)(C)COC(=O)C(O)C(N)=O,CC(C)(C)COC(=O)C([O-])C(N)=O,15.372
H,COC(=O)C(O)C(N)=O,COC(=O)C([O-])C(N)=O,15.378
methyl,CCOC(=O)C(O)C(N)=O,CCOC(=O)C([O-])C(N)=O,15.380
isopropyl,CC(C)COC(=O)C(O)C(N)=O,CC(C)COC(=O)C([O-])C(N)=O,15.381
cyclopropyl,NC(=O)C(O)C(=O)OCC1CC1,NC(=O)C([O-])C(=O)OCC1CC1,15.397
ethyl,CCCOC(=O)C(O)C(N)=O,CCCOC(=O)C([O-])C(N)=O,15.426